Calculated vibrations (gas phase, harmonic)

C=CO[C@@H](/C=C\C1CC1)c1ccc(C#N)cc1, C15H15NO:

Frequencies (harmonic, cm-1): 20, 24, 52, 64, 96, 103, 128, 145, 168, 203, 237, 250, 288, 310, 370, 398, 407, 462, 492, 541, 552, 567, 574, 639, 657, 708, 724, 743, 778, 788, 832, 836, 842, 857, 864, 903, 919, 965, 978, 986, 990, 994, 997, 1030, 1042, 1054, 1066, 1081, 1129, 1133, 1183, 1197, 1205, 1219, 1222, 1229, 1235, 1278, 1313, 1317, 1335, 1347, 1361, 1378, 1434, 1449, 1457, 1475, 1512, 1546, 1612, 1660, 1681, 1710, 2280, 3037, 3137, 3147, 3151, 3172, 3179, 3180, 3181, 3203, 3207, 3209, 3230, 3234, 3248, 3276
Zero-point energy: 684 kJ/mol
Entropy at 298.15 K (vibrations below 60 cm^-1 counted as 60): 536.4 J/(mol K)
Rotational constants (GHz): 0.766, 0.252, 0.197

C=CO[C@@H](/C=C\C1CC1)c1ccc(F)cc1, C14H15FO:

Frequencies (harmonic, cm-1): 19, 20, 60, 66, 100, 123, 149, 158, 207, 251, 278, 293, 332, 374, 420, 424, 436, 498, 520, 559, 601, 636, 651, 709, 718, 747, 777, 820, 830, 833, 837, 843, 860, 902, 920, 960, 967, 982, 986, 989, 993, 1029, 1036, 1053, 1065, 1079, 1117, 1129, 1178, 1183, 1205, 1222, 1227, 1237, 1264, 1277, 1315, 1321, 1324, 1345, 1361, 1379, 1436, 1449, 1459, 1475, 1512, 1551, 1644, 1660, 1679, 1711, 3034, 3136, 3146, 3150, 3172, 3179, 3180, 3181, 3204, 3210, 3215, 3228, 3233, 3247, 3276
Zero-point energy: 667 kJ/mol
Entropy at 298.15 K (vibrations below 60 cm^-1 counted as 60): 515.9 J/(mol K)
Rotational constants (GHz): 0.766, 0.310, 0.231

C=CO[C@@H](/C=C\C1CC1)c1ccc(N)cc1, C14H17NO:

Frequencies (harmonic, cm-1): 17, 19, 58, 65, 97, 123, 149, 155, 208, 250, 270, 277, 288, 330, 360, 415, 418, 430, 494, 517, 559, 607, 640, 645, 655, 710, 727, 748, 777, 817, 829, 833, 835, 847, 858, 900, 919, 956, 966, 978, 985, 990, 993, 1025, 1037, 1051, 1063, 1077, 1100, 1129, 1147, 1182, 1199, 1205, 1223, 1233, 1239, 1275, 1304, 1315, 1325, 1343, 1356, 1361, 1381, 1447, 1453, 1468, 1474, 1512, 1558, 1633, 1657, 1675, 1678, 1710, 3028, 3135, 3145, 3150, 3167, 3171, 3172, 3177, 3181, 3185, 3200, 3218, 3233, 3246, 3273, 3563, 3664
Zero-point energy: 732 kJ/mol
Entropy at 298.15 K (vibrations below 60 cm^-1 counted as 60): 525.1 J/(mol K)
Rotational constants (GHz): 0.755, 0.320, 0.236